Enthalpies of homolysis (calculated, isolated molecules, 298.15 K, machine-learned potential, ±0.5 kcal/mol):

**COS(=O)(=O)OCN(C)C**

bond: radicals formed | enthalpy of homolysis (kcal/mol)
C-O: [CH3] (methyl radical) + CN(C)COS([O])(=O)=O | 76.8
C-N: C[N]COS(=O)(=O)OC + [CH3] (methyl radical) | 83.9
O-S: C[O] (methoxy radical) + CN(C)CO[S](=O)=O | 84.9
O-S: CO[S](=O)=O + CN(C)C[O] | 86.2
C-O: COS([O])(=O)=O + [CH2]N(C)C | 87.1
C-N: [CH2]OS(=O)(=O)OC + C[N]C | 87.2
C-H: [CH2]N(C)COS(=O)(=O)OC + [H] (hydrogen atom) | 95.9
C-H: COS(=O)(=O)O[CH]N(C)C + [H] (hydrogen atom) | 98.1
C-H: [CH2]OS(=O)(=O)OCN(C)C + [H] (hydrogen atom) | 100.9

**CS(=O)(=O)c1c[nH]c2cc(C(N)=O)ccc12**

C-S: [CH3] (methyl radical) + NC(=O)c1ccc2c([S](=O)=O)c[nH]c2c1 | 72.4
C-S: C[S](=O)=O + NC(=O)c1ccc2[c]c[nH]c2c1 | 91.9
N-H: CS(=O)(=O)C1=C[N]c2cc(C(N)=O)ccc21 + [H] (hydrogen atom) | 97.9
C-N: CS(=O)(=O)c1c[nH]c2cc([C]=O)ccc12 + [NH2] (amino radical) | 98.3
C-C: CS(=O)(=O)c1c[nH]c2c[c]ccc12 + N[C]=O | 101.8
C-H: [CH2]S(=O)(=O)c1c[nH]c2cc(C(N)=O)ccc12 + [H] (hydrogen atom) | 104.0
N-H: CS(=O)(=O)c1c[nH]c2cc(C([NH])=O)ccc12 + [H] (hydrogen atom) | 110.6
C-H: CS(=O)(=O)c1c[nH]c2cc(C(N)=O)[c]cc12 + [H] (hydrogen atom) | 111.3
C-H: CS(=O)(=O)c1c[nH]c2[c]c(C(N)=O)ccc12 + [H] (hydrogen atom) | 113.3
C-H: CS(=O)(=O)c1c[nH]c2cc(C(N)=O)c[c]c12 + [H] (hydrogen atom) | 114.7
C-H: CS(=O)(=O)c1[c][nH]c2cc(C(N)=O)ccc12 + [H] (hydrogen atom) | 121.5

**N#CC1CCCC1CO**

C-C: N#CC1[CH]CCC1 + [CH2]O | 85.5
C-H: N#C[C]1CCCC1CO + [H] (hydrogen atom) | 88.4
C-O: [CH2]C1CCCC1C#N + [OH] (hydroxyl radical) | 95.2
C-H: N#CC1CCCC1[CH]O + [H] (hydrogen atom) | 95.5
C-H: N#CC1CCC[C]1CO + [H] (hydrogen atom) | 96.5
C-H: N#CC1C[CH]CC1CO + [H] (hydrogen atom) | 97.3
C-H: N#CC1CC[CH]C1CO + [H] (hydrogen atom) | 97.5
C-H: N#CC1[CH]CCC1CO + [H] (hydrogen atom) | 98.0
O-H: N#CC1CCCC1C[O] + [H] (hydrogen atom) | 105.8
C-C: [C]#N + OCC1[CH]CCC1 | 119.2

**COc1ccc(C(O)(C#N)CNC(C)=O)cc1**

C-O: [CH3] (methyl radical) + CC(=O)NCC(O)(C#N)c1ccc([O])cc1 | 65.9
C-C: COc1ccc([C](O)C#N)cc1 + [CH2]NC(C)=O | 66.1
C-O: COc1ccc([C](C#N)CNC(C)=O)cc1 + [OH] (hydroxyl radical) | 78.2
C-C: COc1cc[c]cc1 + CC(=O)NC[C](O)C#N | 90.3
C-C: COc1ccc(C(O)(C#N)CN[C]=O)cc1 + [CH3] (methyl radical) | 92.2
C-H: COc1ccc(C(O)(C#N)[CH]NC(C)=O)cc1 + [H] (hydrogen atom) | 97.2
C-H: [CH2]Oc1ccc(C(O)(C#N)CNC(C)=O)cc1 + [H] (hydrogen atom) | 97.9
C-H: [CH2]C(=O)NCC(O)(C#N)c1ccc(OC)cc1 + [H] (hydrogen atom) | 98.6
C-N: COc1ccc(C(O)(C#N)C[NH])cc1 + C[C]=O (acetyl radical) | 98.7
C-C: COc1ccc([C](O)CNC(C)=O)cc1 + [C]#N | 101.5
C-N: [CH2]C(O)(C#N)c1ccc(OC)cc1 + CC([NH])=O | 101.8
C-O: C[O] (methoxy radical) + CC(=O)NCC(O)(C#N)c1cc[c]cc1 | 102.4
N-H: COc1ccc(C(O)(C#N)C[N]C(C)=O)cc1 + [H] (hydrogen atom) | 110.1
O-H: COc1ccc(C([O])(C#N)CNC(C)=O)cc1 + [H] (hydrogen atom) | 110.1
C-H: COc1[c]cc(C(O)(C#N)CNC(C)=O)cc1 + [H] (hydrogen atom) | 112.6
C-H: COc1c[c]c(C(O)(C#N)CNC(C)=O)cc1 + [H] (hydrogen atom) | 112.7

**CCOC(=O)NCS**

C-S: [CH2]NC(=O)OCC + [SH] (sulfanyl radical) | 69.5
S-H: CCOC(=O)NC[S] + [H] (hydrogen atom) | 88.4
C-C: [CH3] (methyl radical) + [CH2]OC(=O)NCS | 90.4
C-N: CCOC([NH])=O + [CH2]S | 90.7
C-O: [CH2]C (ethyl radical) + [O]C(=O)NCS | 90.9
C-H: CCOC(=O)N[CH]S + [H] (hydrogen atom) | 92.4
C-H: C[CH]OC(=O)NCS + [H] (hydrogen atom) | 97.9
C-O: CC[O] + O=[C]NCS | 100.8
C-N: CCO[C]=O + [NH]CS | 101.4
C-H: [CH2]COC(=O)NCS + [H] (hydrogen atom) | 102.9
N-H: CCOC(=O)[N]CS + [H] (hydrogen atom) | 108.1

**CSCC(O)CC=O**

C-S: [CH3] (methyl radical) + O=CCC(O)C[S] | 73.5
C-S: C[S] + [CH2]C(O)CC=O | 74.3
C-C: CSC[CH]O + [CH2]C=O | 78.9
C-C: [CH2]SC + O=CC[CH]O | 79.4
C-C: [CH2]C(O)CSC + [CH]=O (formyl radical) | 84.8
C-H: CSCC(O)C[C]=O + [H] (hydrogen atom) | 89.7
C-H: CSCC(O)[CH]C=O + [H] (hydrogen atom) | 92.8
C-H: CSC[C](O)CC=O + [H] (hydrogen atom) | 93.3
C-H: CS[CH]C(O)CC=O + [H] (hydrogen atom) | 94.3
C-H: [CH2]SCC(O)CC=O + [H] (hydrogen atom) | 95.6
C-O: CSC[CH]CC=O + [OH] (hydroxyl radical) | 95.7
O-H: CSCC([O])CC=O + [H] (hydrogen atom) | 107.0